**Calculated enthalpies of isomers (isolated molecules, 298.15 K)**

**C13H22N4O3 (±1.3 kJ/mol)**

isomer	enthalpy above the lowest of these (kJ/mol)
CC(=O)N[C@@H]1CCN[C@@]2(O)OC[C@@](C#N)(CN)CC[C@@H]12	0
CC(=O)N[C@@H]1CCN[C@]2(O)OC[C@@](C#N)(CN)CC[C@@H]12	0
CC(=O)N[C@@H]1CCN[C@@]2(O)OC[C@](C#N)(CN)CC[C@@H]12	6
CC(=O)N[C@@H]1CCN[C@@]2(O)OC[C@](C#N)(CN)CC[C@H]12	7

**C14H23BN4O4 (±1.4 kJ/mol)**

isomer	enthalpy above the lowest of these (kJ/mol)
CN[C@@H]1CC[C@@H](C)[C@@](/C=N/c2cn[nH]c2B(O)O)([C@H](O)C=O)C1	0
CN[C@@H]1CC[C@@H](C)[C@](/C=N/c2cn[nH]c2B(O)O)([C@H](O)C=O)C1	11
CN[C@@H]1CC[C@@H](C)[C@](/C=N\c2cn[nH]c2B(O)O)([C@H](O)C=O)C1	33
CN[C@@H]1CC[C@@H](C)[C@@](/C=N\c2cn[nH]c2B(O)O)([C@H](O)C=O)C1	40

**C11H9F3S (±3 kJ/mol)**

isomer	enthalpy above the lowest of these (kJ/mol)
FC(F)(F)c1ccc(/C=C/C=C/S)cc1	0
C=C(S)/C=C/c1ccc(C(F)(F)F)cc1	4
C=C(/C=C/S)c1ccc(C(F)(F)F)cc1	12
C=CC(=S)Cc1ccc(C(F)(F)F)cc1	14
FC(F)(F)/C=C/C=C/C=C/c1cccs1	52
C#CCSCc1ccc(C(F)(F)F)cc1	93

**C16H26N4O3S (±1.4 kJ/mol)**

isomer	enthalpy above the lowest of these (kJ/mol)
CC(C)OCC[C@@H]1CS[C@@H]2OCC[C@@H]2[C@@H](C)[C@@H]1C(=O)n1cnnn1	0
CC(C)OCC[C@@H]1CS[C@@H]2OCC[C@H]2[C@H](C)[C@H]1C(=O)n1cnnn1	1
CC(C)OCC[C@@H]1CS[C@H]2OCC[C@@H]2[C@@H](C)[C@@H]1C(=O)n1cnnn1	13
CC(C)OCC[C@@H]1CS[C@@H]2OCC[C@H]2[C@H](C)[C@@H]1C(=O)n1cnnn1	15